**Calculated geometry (isolated molecules, Å, at the energy minimum)**

**CC(=O)N[C@H](NC(=O)c1ccccc1)C1CC1, C13H16N2O2**

Rotational constants (GHz): 0.707, 0.277, 0.234

33
CC(=O)N[C@H](NC(=O)c1ccccc1)C1CC1
C -3.48 0.88 1.81
C -2.50 -0.18 1.39
O -2.03 -0.98 2.18
N -2.20 -0.21 0.06
C -1.16 -1.10 -0.40
N 0.17 -0.65 0.00
C 0.61 0.59 -0.36
O -0.01 1.30 -1.12
C 1.92 1.02 0.23
C 2.20 2.39 0.24
C 3.38 2.85 0.78
C 4.31 1.96 1.31
C 4.04 0.59 1.29
C 2.85 0.12 0.76
C -1.26 -1.32 -1.88
C -2.22 -2.36 -2.37
C -0.74 -2.62 -2.43
H -3.22 1.23 2.81
H -4.47 0.44 1.85
H -3.51 1.72 1.12
H -2.35 0.62 -0.49
H -1.31 -2.05 0.11
H 0.52 -1.03 0.87
H 1.47 3.06 -0.19
H 3.59 3.91 0.79
H 5.23 2.32 1.73
H 4.76 -0.11 1.69
H 2.66 -0.94 0.72
H -1.12 -0.44 -2.49
H -2.79 -2.89 -1.62
H -2.75 -2.18 -3.29
H -0.26 -2.61 -3.39
H -0.33 -3.33 -1.72

**CC(=O)O[C@H](Cl)NC(=O)c1ccccc1, C10H10ClNO3**

Rotational constants (GHz): 1.011, 0.282, 0.245

25
CC(=O)O[C@H](Cl)NC(=O)c1ccccc1
C -2.91 -3.56 -0.64
C -2.36 -2.30 -0.04
O -2.69 -1.18 -0.33
O -1.41 -2.59 0.88
C -0.83 -1.53 1.61
Cl -2.04 -0.93 2.80
N -0.33 -0.49 0.79
C 0.93 0.02 1.04
O 1.66 -0.43 1.89
C 1.32 1.17 0.17
C 2.39 1.95 0.59
C 2.82 3.02 -0.18
C 2.19 3.31 -1.38
C 1.13 2.53 -1.82
C 0.69 1.46 -1.04
H -3.45 -4.11 0.14
H -2.10 -4.19 -0.99
H -3.58 -3.30 -1.45
H -0.02 -1.95 2.18
H -1.00 0.02 0.25
H 2.88 1.70 1.52
H 3.65 3.63 0.16
H 2.52 4.15 -1.98
H 0.64 2.74 -2.76
H -0.12 0.84 -1.41

**CC(=O)O[C@H](NC(=O)c1ccccc1)C(F)(F)F, C11H10F3NO3**

Rotational constants (GHz): 0.732, 0.221, 0.198

28
CC(=O)O[C@H](NC(=O)c1ccccc1)C(F)(F)F
C 2.69 1.31 3.33
C 2.60 1.47 1.85
O 2.95 2.42 1.21
O 2.05 0.35 1.28
C 1.85 0.39 -0.13
N 0.62 -0.20 -0.47
C -0.51 0.57 -0.60
O -0.47 1.78 -0.54
C -1.79 -0.17 -0.84
C -2.85 0.56 -1.36
C -4.07 -0.06 -1.62
C -4.23 -1.41 -1.34
C -3.18 -2.14 -0.81
C -1.96 -1.53 -0.56
C 2.99 -0.38 -0.78
F 4.17 0.02 -0.33
F 2.88 -1.70 -0.52
F 2.97 -0.23 -2.10
H 3.30 0.44 3.56
H 3.12 2.21 3.76
H 1.70 1.13 3.74
H 1.88 1.43 -0.47
H 0.55 -1.20 -0.46
H -2.70 1.61 -1.56
H -4.89 0.52 -2.03
H -5.18 -1.89 -1.54
H -3.31 -3.19 -0.58
H -1.17 -2.11 -0.12

**CC(=O)O[C@H](NC(=O)c1ccccc1)N(C)C, C12H16N2O3**

Rotational constants (GHz): 0.881, 0.251, 0.215

33
CC(=O)O[C@H](NC(=O)c1ccccc1)N(C)C
C -0.81 1.53 3.62
C -0.20 0.29 3.05
O 0.69 -0.35 3.55
O -0.78 -0.02 1.86
C -0.09 -0.99 1.04
N 0.00 -0.39 -0.26
C 0.82 0.68 -0.45
O 1.37 1.25 0.48
C 1.01 1.12 -1.87
C 2.13 1.90 -2.16
C 2.37 2.32 -3.46
C 1.48 2.00 -4.47
C 0.34 1.24 -4.18
C 0.11 0.80 -2.89
N -0.78 -2.23 0.94
C -2.20 -2.09 0.63
C -0.59 -3.05 2.13
H -0.48 2.38 3.02
H -0.48 1.66 4.65
H -1.89 1.48 3.57
H 0.89 -1.14 1.48
H -0.15 -1.02 -1.03
H 2.81 2.15 -1.35
H 3.25 2.91 -3.68
H 1.66 2.33 -5.48
H -0.36 1.00 -4.97
H -0.79 0.24 -2.67
H -2.34 -1.43 -0.22
H -2.77 -1.68 1.47
H -2.60 -3.07 0.38
H -1.08 -2.63 3.01
H 0.47 -3.15 2.34
H -1.01 -4.04 1.93

**CC(=O)O[C@H](O)NC(=O)c1ccccc1, C10H11NO4**

Rotational constants (GHz): 1.633, 0.259, 0.242

26
CC(=O)O[C@H](O)NC(=O)c1ccccc1
C -2.03 -2.82 3.08
C -1.06 -3.03 1.96
O -0.73 -4.10 1.51
O -0.56 -1.86 1.52
C 0.30 -1.99 0.35
O 1.46 -2.65 0.68
N 0.65 -0.69 -0.07
C -0.19 0.04 -0.86
O -1.25 -0.40 -1.26
C 0.28 1.42 -1.20
C -0.68 2.33 -1.64
C -0.31 3.62 -1.99
C 1.03 4.01 -1.91
C 1.99 3.10 -1.49
C 1.62 1.80 -1.13
H -2.41 -3.78 3.41
H -2.85 -2.19 2.73
H -1.54 -2.30 3.90
H -0.29 -2.49 -0.41
H 1.20 -3.56 0.89
H 1.41 -0.25 0.42
H -1.71 2.00 -1.71
H -1.06 4.32 -2.32
H 1.32 5.01 -2.18
H 3.03 3.39 -1.44
H 2.38 1.10 -0.84

**C[C@H](Br)NC(=O)c1ccccc1, C9H10BrNO**

Rotational constants (GHz): 1.601, 0.294, 0.283

22
C[C@H](Br)NC(=O)c1ccccc1
C 3.41 -1.58 0.48
C 2.17 -1.20 1.26
Br 1.47 -2.84 2.16
N 1.17 -0.63 0.43
C 0.28 0.30 0.92
O 0.45 0.84 2.00
C -0.86 0.64 0.02
C -1.43 1.91 0.16
C -2.51 2.28 -0.63
C -3.03 1.38 -1.56
C -2.47 0.11 -1.69
C -1.39 -0.26 -0.90
H 4.13 -2.05 1.14
H 3.84 -0.68 0.05
H 3.16 -2.28 -0.32
H 2.36 -0.53 2.08
H 0.97 -1.07 -0.44
H -1.02 2.58 0.90
H -2.94 3.26 -0.53
H -3.87 1.67 -2.17
H -2.89 -0.59 -2.39
H -0.99 -1.26 -0.99